Calculated geometry (gas phase, Å, at the energy minimum):

19
C6H9NO3
H -1.189 -0.133 0.346
C -0.385 -0.426 -0.335
C -0.276 -1.952 -0.323
C 0.679 1.373 1.121
C -0.006 -2.432 1.031
N 0.214 -2.757 2.119
O -0.991 1.332 -1.893
H 1.624 1.828 1.419
H 0.183 0.974 2.008
H 0.523 -2.279 -0.987
H -0.796 1.809 -1.065
H -0.419 3.015 1.124
O -0.960 -0.750 -2.641
H 1.470 0.648 -0.732
H -1.196 -2.401 -0.689
C -0.804 0.020 -1.731
O -0.155 2.348 0.489
H 1.562 -0.476 0.613
C 0.920 0.259 0.127

Structure: N#CC[C@@H](CCO)C(=O)O

28
C12H13NO2
H 0.567 2.035 0.061
C 2.547 1.995 -0.569
H 1.761 2.143 1.353
H -3.747 1.775 0.037
H 0.129 -0.896 -2.429
C 1.409 0.136 0.633
H -4.588 -0.345 1.002
H 0.496 -0.043 1.209
N 3.331 2.242 -1.381
C 0.154 -0.232 -1.563
O 3.405 0.356 1.976
C -1.179 -0.263 -0.862
H 1.208 -1.720 -0.408
C 1.316 -0.669 -0.667
H 2.252 -0.568 -1.222
C -1.669 -1.453 -0.318
H 3.260 -1.890 2.261
C 1.521 1.648 0.415
C 2.554 -0.343 1.495
H 0.337 0.771 -1.953
O 2.508 -1.676 1.694
H -1.589 1.822 -1.153
C -3.640 -0.321 0.484
H -1.093 -2.364 -0.421
C -3.167 0.868 -0.056
C -1.945 0.893 -0.724
C -2.887 -1.484 0.348
H -3.250 -2.415 0.760

Structure: N#CC[C@@H](CCc1ccccc1)C(=O)O

16
C5H7NO2S
H 0.697 0.870 -1.186
C 1.507 0.244 0.652
N -1.930 -1.197 -2.468
H -0.602 1.992 0.539
O 2.168 -0.724 0.914
O 1.731 1.456 1.193
H -2.207 -0.777 1.129
H 0.967 -1.582 -1.258
C 0.081 -1.156 -0.794
H 2.477 1.354 1.798
C 0.359 0.275 -0.331
C -1.033 -1.199 -1.739
H -1.652 1.042 -0.505
H -0.159 -1.780 0.066
C -0.869 0.980 0.247
S -1.536 0.204 1.744

Structure: N#CC[C@@H](CS)C(=O)O

16
C5H4F3NO3
O -0.600 -0.659 -0.609
F -0.936 -2.387 0.748
F 0.840 -2.349 -0.449
C -0.446 -1.986 -0.425
C 1.538 0.486 -0.216
H 2.587 0.572 -1.748
H -0.785 1.907 -0.555
H -0.047 2.159 1.034
C -0.634 1.468 0.431
C -1.931 1.254 1.066
F -1.086 -2.609 -1.388
C 0.139 0.161 0.286
O 1.681 0.316 -1.532
O 2.387 0.910 0.518
H 0.244 -0.321 1.257
N -2.951 1.079 1.580

Structure: N#CC[C@@H](OC(F)(F)F)C(=O)O

15
C5H6BrNO2
C 0.851 -0.760 1.555
H 0.596 1.062 -0.525
H 0.518 -1.227 2.480
C 0.032 0.144 -0.673
H -1.736 1.435 -2.990
H -1.070 0.119 1.131
O -2.254 -0.102 -1.370
C -0.343 -0.523 0.632
N 2.040 1.508 2.101
H 1.571 -1.429 1.086
Br 1.210 -1.000 -1.732
C 1.531 0.493 1.883
O -0.926 1.331 -2.475
H -0.837 -1.470 0.425
C -1.183 0.419 -1.527

Structure: N#CCC[C@@H](Br)C(=O)O